Computed bond strengths of CCC(O)(C#N)CC(C)=O (isolated molecules, 298.15 K, from a machine-learned potential, ±2 kJ/mol)

bond,radicals formed,bond dissociation enthalpy (kJ/mol)
C-C,CC[C](O)CC(C)=O + [C]#N,470.9
O-H,CCC([O])(C#N)CC(C)=O + hydrogen atom ([H]),467.2
C-H,[CH2]CC(O)(C#N)CC(C)=O + hydrogen atom ([H]),426.3
C-H,C[CH]C(O)(C#N)CC(C)=O + hydrogen atom ([H]),421.7
C-H,[CH2]C(=O)CC(O)(C#N)CC + hydrogen atom ([H]),403.4
C-H,CCC(O)(C#N)[CH]C(C)=O + hydrogen atom ([H]),400.9
C-C,methyl radical ([CH3]) + [CH2]C(O)(C#N)CC(C)=O,388.1
C-O,CC[C](C#N)CC(C)=O + hydroxyl radical ([OH]),366.3
C-C,CCC(O)(C#N)C[C]=O + methyl radical ([CH3]),365.1
C-C,[CH2]C(O)(C#N)CC + acetyl radical (C[C]=O),364.5
C-C,ethyl radical ([CH2]C) + CC(=O)C[C](O)C#N,327.2
C-C,CC[C](O)C#N + [CH2]C(C)=O,310.8